Vibrations of N#Cc1cc(O)ccc1NC(=O)[C@@]12CCC[C@H]1CN2, C14H15N3O2, calculated (isolated molecules, harmonic):

Vibrational wavenumbers, cm⁻¹: 17, 35, 68, 83, 125, 132, 159, 186, 205, 226, 250, 293, 314, 332, 365, 376, 402, 406, 436, 464, 495, 500, 533, 553, 602, 617, 644, 701, 725, 735, 757, 769, 800, 816, 839, 845, 867, 883, 894, 904, 916, 932, 945, 966, 978, 996, 1039, 1066, 1094, 1124, 1144, 1157, 1171, 1188, 1202, 1210, 1220, 1245, 1251, 1257, 1272, 1288, 1303, 1305, 1320, 1324, 1327, 1331, 1379, 1451, 1479, 1480, 1498, 1511, 1512, 1525, 1570, 1637, 1672, 1729, 2273, 2987, 3061, 3073, 3077, 3084, 3122, 3137, 3144, 3150, 3173, 3217, 3256, 3425, 3505, 3845
Zero-point energy: 172.8 kcal/mol
Entropy at 298.15 K (vibrations below 60 cm^-1 counted as 60): 532.7 J/(mol K)
Rotational constants (GHz): 0.801, 0.219, 0.185